**Conformers, calculated (isolated molecules, atoms numbered as in the SMILES, hydrogens last, from a machine-learned potential, ±0.1 kcal/mol)**

**C[S@@](=O)[C@H](Cl)CCO**

| conformer | shape | ΔE (kcal/mol) |
| --- | --- | --- |
| 1 | C1-S2-C4-Cl5 76°; S2-C4-C6-C7 -61°; C4-C6-C7-O8 78°; C6-C7-O8-H17 -77°; hydrogen bond O8-H···O3 1.80 Å | 0.00 |
| 2 | C1-S2-C4-Cl5 76°; S2-C4-C6-C7 -53°; C4-C6-C7-O8 -44°; C6-C7-O8-H17 86°; hydrogen bond O8-H···O3 1.95 Å | 1.64 |
| 3 | C1-S2-C4-Cl5 -60°; S2-C4-C6-C7 64°; C4-C6-C7-O8 -77°; C6-C7-O8-H17 78°; hydrogen bond O8-H···O3 1.88 Å | 1.86 |
| 4 | C1-S2-C4-Cl5 68°; S2-C4-C6-C7 -159°; C4-C6-C7-O8 58°; C6-C7-O8-H17 65° | 3.27 |
| 5 | C1-S2-C4-Cl5 -54°; S2-C4-C6-C7 -173°; C4-C6-C7-O8 58°; C6-C7-O8-H17 -174° | 3.43 |

**C(=C/[C@@H]1CCCC[C@@H]1Oc1ccncn1)/c1cn[nH]n1**

| conformer | shape | ΔE (kcal/mol) |
| --- | --- | --- |
| 1 | C1-C2-C3-C4 -147°; C7-C8-O9-C10 81°; C8-O9-C10-C11 -180°; C2-C1-C16-C17 166°; C2 on C3 equatorial; O9 on C8 axial | 0.00 |
| 2 | C1-C2-C3-C4 -90°; C7-C8-O9-C10 162°; C8-O9-C10-C11 174°; C2-C1-C16-C17 -162°; C2 on C3 axial; O9 on C8 equatorial | 1.18 |
| 3 | C1-C2-C3-C4 -136°; C7-C8-O9-C10 82°; C8-O9-C10-C11 178°; C2-C1-C16-C17 -22°; C2 on C3 axial; O9 on C8 equatorial | 1.46 |
| 4 | C1-C2-C3-C4 -83°; C7-C8-O9-C10 83°; C8-O9-C10-C11 -179°; C2-C1-C16-C17 -172°; C2 on C3 axial; O9 on C8 equatorial | 1.60 |
| 5 | C1-C2-C3-C4 -87°; C7-C8-O9-C10 82°; C8-O9-C10-C11 180°; C2-C1-C16-C17 14°; C2 on C3 axial; O9 on C8 equatorial | 1.89 |

**CSc1cccc(CC[N+](=O)[O-])c1**

| conformer | shape | ΔE (kcal/mol) |
| --- | --- | --- |
| 1 | C1-S2-C3-C4 -172°; C6-C7-C8-C9 95°; C7-C8-C9-N10 64°; C8-C9-N10-O11 56° | 0.00 |
| 2 | C1-S2-C3-C4 -3°; C6-C7-C8-C9 93°; C7-C8-C9-N10 -64°; C8-C9-N10-O11 -50° | 0.58 |
| 3 | C1-S2-C3-C4 -52°; C6-C7-C8-C9 95°; C7-C8-C9-N10 -62°; C8-C9-N10-O11 -53° | 1.46 |
| 4 | C1-S2-C3-C4 -71°; C6-C7-C8-C9 95°; C7-C8-C9-N10 -62°; C8-C9-N10-O11 126° | 1.55 |

**CCC(N)CC**

| conformer | shape | ΔE (kcal/mol) |
| --- | --- | --- |
| 1 | C1-C2-C3-N4 -62°; C2-C3-N4-H13 61°; C2-C3-C5-C6 -177° | 0.00 |
| 2 | C1-C2-C3-N4 -61°; C2-C3-N4-H13 65°; C2-C3-C5-C6 -65° | 0.35 |
| 3 | C1-C2-C3-N4 180°; C2-C3-N4-H13 -55°; C2-C3-C5-C6 -54° | 0.62 |
| 4 | C1-C2-C3-N4 65°; C2-C3-N4-H13 -176°; C2-C3-C5-C6 -61° | 1.04 |
| 5 | C1-C2-C3-N4 -149°; C2-C3-N4-H13 63°; C2-C3-C5-C6 -60° | 2.44 |

**CP(C)[C@@H]1C[C@@H](OC(F)(F)F)[C@@H](C(=O)O)CO[C@@H]1C=O**

| conformer | shape | ΔE (kcal/mol) |
| --- | --- | --- |
| 1 | C1-P2-C4-C5 -75°; C5-C6-O7-C8 -99°; C6-O7-C8-F9 53°; C6-C12-C13-O14 119°; C12-C13-O15-H32 178° | 0.00 |
| 2 | C1-P2-C4-C5 -75°; C5-C6-O7-C8 -98°; C6-O7-C8-F9 54°; C6-C12-C13-O14 -61°; C12-C13-O15-H32 -179° | 0.91 |
| 3 | C1-P2-C4-C5 169°; C5-C6-O7-C8 -97°; C6-O7-C8-F9 -66°; C6-C12-C13-O14 120°; C12-C13-O15-H32 178° | 2.91 |
| 4 | C1-P2-C4-C5 65°; C5-C6-O7-C8 -98°; C6-O7-C8-F9 -65°; C6-C12-C13-O14 -64°; C12-C13-O15-H32 -179° | 3.83 |
| 5 | C1-P2-C4-C5 -67°; C5-C6-O7-C8 -76°; C6-O7-C8-F9 73°; C6-C12-C13-O14 -10°; C12-C13-O15-H32 179° | 3.99 |

**CP(C)[C@@H]1C[C@@H](OC(F)(F)F)[C@H](C(=O)O)CO[C@H]1C=O**

| conformer | shape | ΔE (kcal/mol) |
| --- | --- | --- |
| 1 | C1-P2-C4-C5 -80°; C5-C6-O7-C8 -126°; C6-O7-C8-F9 -59°; C6-C12-C13-O14 2°; C12-C13-O15-H32 180° | 0.00 |
| 2 | C1-P2-C4-C5 164°; C5-C6-O7-C8 -126°; C6-O7-C8-F9 -59°; C6-C12-C13-O14 0°; C12-C13-O15-H32 180° | 0.54 |
| 3 | C1-P2-C4-C5 -80°; C5-C6-O7-C8 -106°; C6-O7-C8-F9 -63°; C6-C12-C13-O14 -175°; C12-C13-O15-H32 179° | 1.50 |
| 4 | C1-P2-C4-C5 -64°; C5-C6-O7-C8 -107°; C6-O7-C8-F9 58°; C6-C12-C13-O14 179°; C12-C13-O15-H32 179° | 1.74 |
| 5 | C1-P2-C4-C5 -64°; C5-C6-O7-C8 -127°; C6-O7-C8-F9 -179°; C6-C12-C13-O14 74°; C12-C13-O15-H32 4°; hydrogen bond O15-H···O17 1.74 Å | 2.44 |